Calculated torsional energies (gas phase, the rest relaxed at each angle, atoms numbered as in the SMILES, hydrogens last, from a machine-learned potential, ±0.1 kcal/mol)

C[N+](C)([O-])CCCl:

N2-C5-C6-Cl7 angle (degrees): energy (kcal/mol)
0: 6.7
60: 0.3
120: 2.1
180: 0.0
240: 2.1
300: 0.3

CO[C@@H]1C=CCC[C@@H]1Cl:

C1-O2-C3-C4 angle (degrees): energy (kcal/mol)
0: 3.7
60: 1.9
120: 8.9
180: 2.8
240: 0.1
300: 0.2

C1=C[C@@H](c2ccccc2)CC1:

C2-C3-C4-C5 angle (degrees): energy (kcal/mol)
0: 1.3
60: 0.3
120: 2.0
180: 1.2
240: 0.2
300: 2.0

NC(=O)c1ccccc1:

N1-C2-C4-C5 angle (degrees): energy (kcal/mol)
0: 0.3
60: 2.0
120: 2.1
180: 0.3
240: 2.1
300: 2.0